Distorted molecules: calculated positions (Å) and forces (kJ/mol/Å, ±0.9); atoms in the order of the SMILES, hydrogens last

CN(C)/C=C/C=C\P(C)C

Energy above the relaxed shape: 33.8 kJ/mol

C1: at (-3.154, -0.198, -2.851); force (-129.9, 79.2, -252.6)
N2: at (-2.268, -0.763, -1.940); force (104.4, -90.5, 169.5)
C3: at (-2.878, -1.285, -0.708); force (-175.9, 232.4, -131.7)
C4: at (-1.036, -0.144, -1.811); force (-39.2, -58.2, 90.7)
C5: at (-0.283, -0.103, -0.677); force (38.5, 92.3, -212.1)
C6: at (1.012, 0.514, -0.708); force (38.9, 1.1, -70.7)
C7: at (1.899, 0.645, 0.295); force (-20.7, -2.0, -13.1)
P8: at (1.540, 0.084, 1.960); force (52.9, 4.6, 61.3)
C9: at (3.109, -0.842, 2.294); force (92.1, 55.6, -109.0)
C10: at (1.994, 1.625, 2.881); force (-31.0, -17.6, 1.9)
H11: at (-3.685, 0.712, -2.512); force (29.9, -9.6, 11.6)
H12: at (-3.949, -0.900, -3.156); force (36.0, 5.8, 25.2)
H13: at (-2.614, 0.060, -3.804); force (-43.3, -11.5, 88.9)
H14: at (-3.174, -0.420, -0.059); force (40.0, -63.7, -11.1)
H15: at (-2.222, -1.926, -0.229); force (111.4, -116.6, 96.5)
H16: at (-3.826, -1.776, -0.968); force (48.0, -10.4, 0.2)
H17: at (-0.691, 0.272, -2.739); force (27.6, 25.5, -18.1)
H18: at (-0.584, -0.477, 0.233); force (-89.9, -84.1, 168.0)
H19: at (1.322, 0.866, -1.692); force (-1.7, 7.6, 5.5)
H20: at (2.848, 1.109, 0.056); force (11.9, 5.8, 15.2)
H21: at (3.147, -1.761, 1.690); force (-7.5, 25.1, 24.8)
H22: at (3.206, -1.093, 3.336); force (-8.0, -14.3, 44.3)
H23: at (4.010, -0.214, 2.006); force (-95.3, -62.2, 29.3)
H24: at (2.929, 2.056, 2.533); force (19.3, -9.8, 10.0)
H25: at (2.000, 1.453, 3.957); force (27.0, -16.4, -3.1)
H26: at (1.221, 2.358, 2.725); force (-35.7, 31.7, -21.2)

CC(C)(C)[C@@H](F)CF

Energy above the relaxed shape: 286.4 kJ/mol

C1: at (-0.127, -1.415, 0.879); force (-302.2, 347.1, 72.6)
C2: at (-0.418, -0.103, -0.031); force (-182.2, -47.8, 518.8)
C3: at (-1.798, 0.615, 0.534); force (449.3, -343.4, 166.2)
C4: at (-0.575, -0.573, -1.376); force (-104.6, 101.3, -511.9)
C5: at (0.650, 0.877, 0.246); force (149.0, 216.1, -216.5)
F6: at (0.721, 1.328, 1.616); force (1.2, -105.8, -212.4)
C7: at (2.018, 0.441, -0.312); force (167.2, -2.4, 910.8)
F8: at (2.856, 1.520, -0.175); force (21.1, 73.8, -146.3)
H9: at (-0.054, -1.053, 1.915); force (24.1, -44.1, -29.7)
H10: at (0.713, -1.863, 0.539); force (257.1, -146.5, -78.9)
H11: at (-0.983, -2.062, 0.799); force (-24.4, -36.9, -3.4)
H12: at (-2.027, 1.396, -0.006); force (-112.5, 385.5, -305.9)
H13: at (-1.673, 0.956, 1.556); force (-16.7, -61.0, 13.4)
H14: at (-2.387, -0.193, 0.326); force (-249.9, -153.3, 33.0)
H15: at (0.317, -1.163, -1.742); force (-100.4, 64.4, 20.3)
H16: at (-1.517, -1.206, -1.604); force (144.4, 84.2, 85.0)
H17: at (-0.757, 0.391, -2.133); force (70.8, -225.9, 155.0)
H18: at (0.449, 1.802, -0.419); force (2.3, -86.6, 130.2)
H19: at (2.017, -0.064, -1.182); force (19.0, -108.7, -299.0)
H20: at (2.618, -0.245, 0.673); force (-212.8, 90.0, -301.1)